Reaction enthalpies from bond strengths, computed (gas phase, 298.15 K, bond dissociation enthalpies in kcal/mol, ±0.6 kcal/mol)

CN(CS)C(=O)CC#N + CCl (chloromethane) -> CSCN(C)C(=O)CC#N + Cl (hydrogen chloride); broken S-H in CN(CS)C(=O)CC#N 88.5, C-Cl in CCl (chloromethane) 83.6; formed S-C in CSCN(C)C(=O)CC#N 75.4, H-Cl in Cl (hydrogen chloride) 103.0; ΔH 172.1 - 178.4 = -6.3 kcal/mol

CN(CS)C(=O)CC(F)(F)F + CCl (chloromethane) -> CC(F)(F)F + CN(CS)C(=O)CCl; broken C-C in CN(CS)C(=O)CC(F)(F)F 94.0, C-Cl in CCl (chloromethane) 83.6; formed C-C in CC(F)(F)F 102.9, C-Cl in CN(CS)C(=O)CCl 78.0; ΔH 177.6 - 180.9 = -3.3 kcal/mol

CN(CS)C(=O)Cc1ccccc1 + Cl (hydrogen chloride) -> CN(CS)C(=O)CCl + c1ccccc1 (benzene); broken C-C in CN(CS)C(=O)Cc1ccccc1 99.8, Cl-H in Cl (hydrogen chloride) 103.0; formed C-Cl in CN(CS)C(=O)CCl 78.0, C-H in c1ccccc1 (benzene) 112.6; ΔH 202.8 - 190.6 = 12.2 kcal/mol

CN(C[N+](=O)[O-])C(=O)CBr + N (ammonia) -> CN(CN)C(=O)CBr + O=[NH+][O-]; broken C-N in CN(C[N+](=O)[O-])C(=O)CBr 54.3, N-H in N (ammonia) 107.2; formed C-N in CN(CN)C(=O)CBr 81.2, N-H in O=[NH+][O-] 70.4; ΔH 161.5 - 151.6 = 9.9 kcal/mol

CN(C[N+](=O)[O-])C(=O)CC#N + Br (hydrogen bromide) -> O=[N+]([O-])CBr + CNC(=O)CC#N; broken C-N in CN(C[N+](=O)[O-])C(=O)CC#N 90.9, Br-H in Br (hydrogen bromide) 87.2; formed C-Br in O=[N+]([O-])CBr 63.4, N-H in CNC(=O)CC#N 109.8; ΔH 178.1 - 173.2 = 4.9 kcal/mol

CN(C[N+](=O)[O-])C(=O)CC(=O)O + Cl (hydrogen chloride) -> O=C(O)CC(=O)N(CCl)C[N+](=O)[O-] + [H][H] (hydrogen); broken C-H in CN(C[N+](=O)[O-])C(=O)CC(=O)O 96.0, Cl-H in Cl (hydrogen chloride) 103.0; formed C-Cl in O=C(O)CC(=O)N(CCl)C[N+](=O)[O-] 78.5, H-H in [H][H] (hydrogen) 104.1; ΔH 199.0 - 182.6 = 16.4 kcal/mol

CN(C[N+](=O)[O-])C(=O)CC(C)(C)C + BrBr (bromine) -> CC(C)(C)Br + CN(C[N+](=O)[O-])C(=O)CBr; broken C-C in CN(C[N+](=O)[O-])C(=O)CC(C)(C)C 83.1, Br-Br in BrBr (bromine) 46.0; formed C-Br in CC(C)(C)Br 71.1, C-Br in CN(C[N+](=O)[O-])C(=O)CBr 64.3; ΔH 129.1 - 135.4 = -6.3 kcal/mol

CN(C[N+](=O)[O-])C(=O)CC(N)=O + CCl (chloromethane) -> C[N+](=O)[O-] (nitromethane) + CN(CCl)C(=O)CC(N)=O; broken N-C in CN(C[N+](=O)[O-])C(=O)CC(N)=O 54.2, C-Cl in CCl (chloromethane) 83.6; formed N-C in C[N+](=O)[O-] (nitromethane) 60.5, C-Cl in CN(CCl)C(=O)CC(N)=O 78.1; ΔH 137.8 - 138.6 = -0.8 kcal/mol

CN(C[N+](=O)[O-])C(=O)CCN + CCl (chloromethane) -> C (methane) + CN(C[N+](=O)[O-])C(=O)CC(N)Cl; broken H-C in CN(C[N+](=O)[O-])C(=O)CCN 92.7, C-Cl in CCl (chloromethane) 83.6; formed H-C in C (methane) 104.7, C-Cl in CN(C[N+](=O)[O-])C(=O)CC(N)Cl 80.6; ΔH 176.3 - 185.3 = -9.0 kcal/mol